# Bond strengths, calculated (isolated molecules, 298.15 K, some bonds left out, ±2 kJ/mol)

## CC(=O)CC(C)=[N+]=[N-]

| bond | radicals formed | bond dissociation enthalpy (kJ/mol) |
| --- | --- | --- |
| C-C | C[C]=O + [CH2]C(C)=[N+]=[N-] | 224 |
| C-H | CC(=O)[CH]C(C)=[N+]=[N-] + [H] | 303 |
| C-H | [CH2]C(CC(C)=O)=[N+]=[N-] + [H] | 310 |
| C-C | [CH3] + CC(C[C]=O)=[N+]=[N-] | 351 |
| C-C | CC(=O)C[C]=[N+]=[N-] + [CH3] | 358 |
| C-H | [CH2]C(=O)CC(C)=[N+]=[N-] + [H] | 402 |

## C#CC=CC=CCF

| bond | radicals formed | bond dissociation enthalpy (kJ/mol) |
| --- | --- | --- |
| C-H | C#CC=CC=C[CH]F + [H] | 322 |
| C-F | C#CC=CC=C[CH2] + [F] | 375 |
| C-H | C#CC=C[C]=CCF + [H] | 414 |
| C-H | C#C[C]=CC=CCF + [H] | 429 |
| C-C | [CH]=CC=CC#C + [CH2]F | 431 |
| C-H | C#CC=[C]C=CCF + [H] | 439 |
| C-H | C#CC=CC=[C]CF + [H] | 464 |
| C-C | [CH]=CC#C + [CH]=CCF | 502 |
| C-H | [C]#CC=CC=CCF + [H] | 536 |
| C-C | [C]#C + [CH]=CC=CCF | 585 |

## CS(=O)(=O)CNC(=O)CC=[N+]=[N-]

| bond | radicals formed | bond dissociation enthalpy (kJ/mol) |
| --- | --- | --- |
| C-S | C[S](=O)=O + [CH2]NC(=O)CC=[N+]=[N-] | 277 |
| C-C | CS(=O)(=O)CN[C]=O + [CH2]C=[N+]=[N-] | 293 |
| C-S | [CH3] + [N-]=[N+]=CCC(=O)NC[S](=O)=O | 295 |
| C-H | CS(=O)(=O)CNC(=O)[CH]C=[N+]=[N-] + [H] | 311 |
| C-C | [CH2]C(=O)NCS(C)(=O)=O + [CH]=[N+]=[N-] | 338 |
| C-H | CS(=O)(=O)[CH]NC(=O)CC=[N+]=[N-] + [H] | 392 |
| C-H | CS(=O)(=O)CNC(=O)C[C]=[N+]=[N-] + [H] | 402 |
| C-N | CS(=O)(=O)C[NH] + [N-]=[N+]=CC[C]=O | 407 |
| C-N | [CH2]S(C)(=O)=O + [N-]=[N+]=CCC([NH])=O | 414 |
| C-H | [CH2]S(=O)(=O)CNC(=O)CC=[N+]=[N-] + [H] | 437 |
| N-H | CS(=O)(=O)C[N]C(=O)CC=[N+]=[N-] + [H] | 463 |

## O=C(O)c1ncccc1CO

| bond | radicals formed | bond dissociation enthalpy (kJ/mol) |
| --- | --- | --- |
| C-H | O=C(O)c1ncccc1[CH]O + [H] | 325 |
| C-O | [CH2]c1cccnc1C(=O)O + [OH] | 354 |
| C-C | O=C(O)c1[c]cccn1 + [CH2]O | 435 |
| C-C | O=[C]O + OCc1[c]nccc1 | 436 |
| O-H | [O]Cc1cccnc1C(=O)O + [H] | 445 |
| C-H | O=C(O)c1n[c]ccc1CO + [H] | 458 |
| C-H | O=C(O)c1ncc[c]c1CO + [H] | 473 |
| C-H | O=C(O)c1nc[c]cc1CO + [H] | 477 |
| C-O | O=[C]c1ncccc1CO + [OH] | 478 |
| O-H | [O]C(=O)c1ncccc1CO + [H] | 479 |

## C=CC(C#CC)CC(C=C)c1cccs1

| bond | radicals formed | bond dissociation enthalpy (kJ/mol) |
| --- | --- | --- |
| C-C | C=C[CH]C#CC + [CH2]C(C=C)c1cccs1 | 290 |
| C-C | [CH2]C(C#CC)C=C + C=C[CH]c1cccs1 | 292 |
| C-H | C=C[C](C#CC)CC(C=C)c1cccs1 + [H] | 323 |
| C-H | C=C[C](CC(C#CC)C=C)c1cccs1 + [H] | 329 |
| C-C | C=CC(C#CC)C[CH]c1cccs1 + [CH]=C | 357 |
| C-C | [CH]=C + C=CC(C[CH]C#CC)c1cccs1 | 374 |
| C-H | [CH2]C#CC(C=C)CC(C=C)c1cccs1 + [H] | 380 |
| C-C | C=C[CH]CC(C#CC)C=C + [c]1cccs1 | 395 |
| C-H | C=CC(C#CC)[CH]C(C=C)c1cccs1 + [H] | 423 |
| C-H | C=[C]C(CC(C#CC)C=C)c1cccs1 + [H] | 452 |
| C-H | C=[C]C(C#CC)CC(C=C)c1cccs1 + [H] | 456 |
| C-C | C=C[CH]CC(C=C)c1cccs1 + [C]#CC | 463 |
| C-H | [CH]=CC(CC(C#CC)C=C)c1cccs1 + [H] | 465 |
| C-H | [CH]=CC(C#CC)CC(C=C)c1cccs1 + [H] | 468 |
| C-H | C=CC(C#CC)CC(C=C)c1c[c]cs1 + [H] | 483 |
| C-H | C=CC(C#CC)CC(C=C)c1[c]ccs1 + [H] | 483 |
| C-H | C=CC(C#CC)CC(C=C)c1cc[c]s1 + [H] | 491 |
| C-C | [C]#CC(C=C)CC(C=C)c1cccs1 + [CH3] | 524 |

## O=C(O)c1csnn1

| bond | radicals formed | bond dissociation enthalpy (kJ/mol) |
| --- | --- | --- |
| C-C | O=[C]O + [c]1csnn1 | 452 |
| C-O | O=[C]c1csnn1 + [OH] | 461 |
| O-H | [O]C(=O)c1csnn1 + [H] | 467 |
| C-H | O=C(O)c1[c]snn1 + [H] | 506 |